A relaxed molecule, computed positions (nm). Atoms in the order of the SMILES, hydrogens last

atom,x (nm),y (nm),z (nm)
C1,0.0059,0.2271,0.1968
C2,-0.1010,0.1950,0.1241
C3,-0.1000,0.1793,-0.0246
C4,-0.1550,0.0453,-0.0699
O5,-0.0801,-0.0644,-0.0151
P6,0.0487,-0.1169,-0.0924
C7,-0.0034,-0.2614,-0.1824
O8,0.1149,-0.0135,-0.1720
O9,0.1327,-0.1820,0.0241
C10,0.1991,-0.0946,0.1165
H11,0.1021,0.2434,0.1499
H12,-0.0001,0.2384,0.3041
H13,-0.1961,0.1791,0.1742
H14,0.0009,0.1913,-0.0640
H15,-0.1630,0.2563,-0.0702
H16,-0.2569,0.0310,-0.0344
H17,-0.1545,0.0398,-0.1788
H18,-0.0753,-0.2312,-0.2583
H19,0.0829,-0.3059,-0.2313
H20,-0.0493,-0.3336,-0.1153
H21,0.2579,-0.1579,0.1820
H22,0.2640,-0.0259,0.0627
H23,0.1257,-0.0388,0.1743

SMILES: C=CCCO[P@@](C)(=O)OC